Computed deprotonation enthalpies (isolated molecules, 298.15 K, from a machine-learned potential, ±2 kJ/mol)

**CSCC(=O)OC(C)C**

ion formed	atom	deprotonation enthalpy (kJ/mol)
CS[CH-]C(=O)OC(C)C	C	1504.6

**CSCC(C)OC(C)=O**

ion formed	atom	deprotonation enthalpy (kJ/mol)
[CH2-]C(=O)OC(C)CSC	C	1535.4

**C#CCCC(=O)OC=C**

ion formed	atom	deprotonation enthalpy (kJ/mol)
C#CC[CH-]C(=O)OC=C	C	1498.3
[C-]#CCCC(=O)OC=C	C	1573.3

**C=COC(=O)CBr**

ion formed	atom	deprotonation enthalpy (kJ/mol)
C=COC(=O)[CH-]Br	C	1471.2